**Calculated conformers (isolated molecules, atoms numbered as in the SMILES, hydrogens last, machine-learned potential, ±0.1 kcal/mol)**

CN(C)c1c(N(C)c2cncc(S(C)(=O)=O)c2)n[nH]c1C(F)(F)F

conformer	shape	energy above the lowest (kcal/mol)
1	C1-N2-C4-C5 155°; C4-C5-N6-C7 135°; C5-N6-C8-C9 167°; C11-C12-S13-C14 87°; N19-C20-C21-F22 9°	0.00
2	C1-N2-C4-C5 -157°; C4-C5-N6-C7 -163°; C5-N6-C8-C9 19°; C11-C12-S13-C14 87°; N19-C20-C21-F22 -9°	1.19
3	C1-N2-C4-C5 -64°; C4-C5-N6-C7 -66°; C5-N6-C8-C9 -32°; C11-C12-S13-C14 84°; N19-C20-C21-F22 6°	1.34
4	C1-N2-C4-C5 157°; C4-C5-N6-C7 164°; C5-N6-C8-C9 -19°; C11-C12-S13-C14 85°; N19-C20-C21-F22 126°	1.41
5	C1-N2-C4-C5 66°; C4-C5-N6-C7 56°; C5-N6-C8-C9 175°; C11-C12-S13-C14 88°; N19-C20-C21-F22 -7°	1.48

C=CC/N=C/C

conformer	shape	energy above the lowest (kcal/mol)
1	C1-C2-C3-N4 128°; C2-C3-N4-C5 -121°	0.00
2	C1-C2-C3-N4 -7°; C2-C3-N4-C5 117°	0.04
3	C1-C2-C3-N4 0°; C2-C3-N4-C5 179°	1.83

C=CC/N=C\C

conformer	shape	energy above the lowest (kcal/mol)
1	C1-C2-C3-N4 -7°; C2-C3-N4-C5 88°	0.00
2	C1-C2-C3-N4 -128°; C2-C3-N4-C5 91°	0.34
3	C1-C2-C3-N4 0°; C2-C3-N4-C5 180°	0.42
4	C1-C2-C3-N4 118°; C2-C3-N4-C5 88°	0.88

C=CC[C@@](O)(C#N)CCCO

conformer	shape	energy above the lowest (kcal/mol)
1	C1-C2-C3-C4 -119°; C2-C3-C4-O5 -172°; C3-C4-O5-H17 177°; C3-C4-C8-C9 -164°; C4-C8-C9-C10 -65°; hydrogen bond O5-H···O11 1.80 Å	0.00
2	C1-C2-C3-C4 123°; C2-C3-C4-O5 63°; C3-C4-O5-H17 -177°; C3-C4-C8-C9 -169°; C4-C8-C9-C10 -75°; hydrogen bond O5-H···O11 1.77 Å	1.61
3	C1-C2-C3-C4 103°; C2-C3-C4-O5 -58°; C3-C4-O5-H17 44°; C3-C4-C8-C9 -168°; C4-C8-C9-C10 -55°; hydrogen bond O11-H···O5 2.11 Å	1.72
4	C1-C2-C3-C4 105°; C2-C3-C4-O5 -60°; C3-C4-O5-H17 45°; C3-C4-C8-C9 -180°; C4-C8-C9-C10 -177°	2.64
5	C1-C2-C3-C4 105°; C2-C3-C4-O5 -61°; C3-C4-O5-H17 46°; C3-C4-C8-C9 62°; C4-C8-C9-C10 175°	3.45

C#CCNC(=S)NC(C)(C)C

conformer	shape	energy above the lowest (kcal/mol)
1	C2-C3-N4-C5 -177°; C3-N4-C5-S6 0°; N4-C5-N7-C8 -2°; C5-N7-C8-C9 -61°	0.00
2	C2-C3-N4-C5 77°; C3-N4-C5-S6 161°; N4-C5-N7-C8 -176°; C5-N7-C8-C9 62°	0.17
3	C2-C3-N4-C5 179°; C3-N4-C5-S6 6°; N4-C5-N7-C8 -175°; C5-N7-C8-C9 61°	0.34
4	C2-C3-N4-C5 102°; C3-N4-C5-S6 12°; N4-C5-N7-C8 -2°; C5-N7-C8-C9 -178°	1.16

C[C@@H]1[C@H](Br)CCCC[C@@H]1Nc1ncc2cccnc2n1

conformer	shape	energy above the lowest (kcal/mol)
1	C8-C9-N10-C11 157°; C9-N10-C11-N12 176°	0.00
2	C8-C9-N10-C11 156°; C9-N10-C11-N12 174°	0.77
3	C8-C9-N10-C11 79°; C9-N10-C11-N12 172°	1.23
4	C8-C9-N10-C11 81°; C9-N10-C11-N12 -173°	1.34
5	C8-C9-N10-C11 80°; C9-N10-C11-N12 -173°	1.42